Calculated positions (Å) and forces (eV/Å, ±0.009), a distorted molecule. Atoms in the order of the SMILES, hydrogens last

## C#CCC[C@H](Br)CF

Energy above the relaxed shape: 1.01 eV

| atom | x (Å) | y (Å) | z (Å) | Fx (eV/Å) | Fy (eV/Å) | Fz (eV/Å) |
| --- | --- | --- | --- | --- | --- | --- |
| C1 | -2.91 | 0.62 | -0.85 | 9.88 | 2.76 | -0.62 |
| C2 | -1.67 | 0.97 | -0.93 | -7.97 | -2.09 | 0.73 |
| C3 | -0.30 | 1.35 | -1.01 | 1.07 | -0.82 | -2.65 |
| C4 | 0.64 | 0.21 | -0.63 | -0.94 | -1.98 | -0.10 |
| C5 | 0.38 | -0.35 | 0.81 | 1.75 | 0.80 | -1.79 |
| Br6 | 0.89 | 0.91 | 2.10 | 0.09 | 1.54 | 1.26 |
| C7 | 1.27 | -1.48 | 1.17 | -0.54 | -2.33 | -2.96 |
| F8 | 0.90 | -2.60 | 0.27 | 0.44 | 1.09 | 0.85 |
| H9 | -3.87 | 0.36 | -0.78 | -3.24 | -0.88 | 0.22 |
| H10 | -0.07 | 2.17 | -0.41 | 0.10 | 1.52 | 0.88 |
| H11 | -0.13 | 1.64 | -2.11 | 0.04 | -0.34 | 1.68 |
| H12 | 0.42 | -0.70 | -1.27 | 0.61 | 1.31 | 0.47 |
| H13 | 1.67 | 0.57 | -0.75 | -0.06 | -0.39 | 0.16 |
| H14 | -0.64 | -0.58 | 0.93 | -1.16 | -0.31 | 0.21 |
| H15 | 1.08 | -1.88 | 2.12 | -0.15 | -0.28 | 1.54 |
| H16 | 2.32 | -1.34 | 0.97 | 0.08 | 0.40 | 0.11 |